## Enthalpies of isomers of C5H5F2NS, calculated (isolated molecules, 298.15 K, from a machine-learned potential, ±0.008 eV)

isomer: enthalpy above the lowest of these (eV)
N#C[C@@H]1SC[C@@H]1C(F)F: 0.008
N#C[C@@H]1SC[C@H]1C(F)F: 0.000